Computed positions (Å), relaxed molecules. Atoms in the order of the SMILES, hydrogens last

{"atoms": ["O", "C", "C", "C", "C", "C", "C", "C", "C", "C", "F", "F", "F", "C", "C", "H", "H", "H", "H", "H", "H", "H", "H", "H"],
 "positions": [[3.879, -0.457, -2.539], [4.44, -0.148, -1.517], [3.77, -0.077, -0.167], [2.3, -0.325, -0.219], [1.398, 0.488, 0.337], [-0.057, 0.291, 0.313], [-0.851, 0.973, 1.239], [-2.227, 0.798, 1.269], [-2.829, -0.062, 0.359], [-4.319, -0.218, 0.366], [-4.928, 0.77, -0.306], [-4.814, -0.196, 1.61], [-4.708, -1.367, -0.198], [-2.058, -0.734, -0.585], [-0.683, -0.556, -0.607], [5.517, 0.093, -1.518], [4.277, -0.821, 0.46], [4.0, 0.893, 0.278], [1.983, -1.216, -0.745], [1.744, 1.366, 0.875], [-0.381, 1.639, 1.951], [-2.828, 1.32, 1.999], [-2.531, -1.391, -1.299], [-0.096, -1.066, -1.356]]}

SMILES: O=CC/C=C/c1ccc(C(F)(F)F)cc1

---

{"atoms": ["C", "N", "C", "C", "C", "C", "C", "C", "C", "N", "C", "C", "H", "H", "H", "H", "H", "H", "H", "H", "H", "H", "H", "H", "H", "H"],
 "positions": [[-1.812, -0.812, 0.73], [-1.804, 0.644, 0.731], [-2.949, 1.165, 0.008], [-0.537, 1.209, 0.25], [0.546, 0.937, 1.25], [1.737, 0.424, 0.945], [2.144, 0.034, -0.444], [2.654, -1.422, -0.481], [1.613, -2.386, -0.124], [0.786, -3.141, 0.16], [1.047, 0.246, -1.441], [-0.14, 0.766, -1.134], [-0.957, -1.193, 1.282], [-1.778, -1.242, -0.28], [-2.722, -1.154, 1.22], [-2.995, 0.835, -1.041], [-2.933, 2.254, 0.028], [-3.86, 0.827, 0.498], [-0.702, 2.293, 0.225], [0.306, 1.184, 2.276], [2.468, 0.265, 1.729], [3.007, 0.642, -0.739], [3.487, -1.545, 0.211], [3.016, -1.666, -1.48], [1.254, -0.051, -2.463], [-0.878, 0.889, -1.918]]}

SMILES: CN(C)[C@H]1C=C[C@@H](CC#N)C=C1